**Geometry (calculated, gas phase, Å, at the energy minimum)**

16
C4H2ClF3N2O4
O 1.7109 -1.3642 0.9707
O 0.6489 0.5950 1.2236
C 0.4870 -0.8180 1.1341
F -1.3765 1.4292 0.7887
C -0.3958 1.3169 1.6850
C -0.1387 -0.6128 -1.1123
N 1.1182 -0.5310 -1.6400
H 2.0820 -1.0580 0.1309
Cl -2.6579 0.0446 -2.0753
F -0.9288 0.7858 2.7858
O -0.2768 0.2087 -3.1250
O -0.4291 -1.1224 0.0958
N 1.0733 -0.0467 -2.8086
F 0.0434 2.5264 1.9667
H 0.0326 -1.2142 2.0334
C -0.9927 -0.1393 -2.0536

Structure: O[C@H](Oc1nnoc1Cl)OC(F)(F)F

16
C5H7NO2S
C 1.0597 -0.9236 -1.1310
C 0.8110 0.2257 -0.3256
O 1.4616 0.7806 -2.3781
H -1.7648 0.5837 -0.8292
S -2.3241 0.7522 0.3761
H -1.3636 -0.0538 2.3329
N 1.4430 -0.6122 -2.3398
C 0.3494 0.2925 1.0899
H 0.4154 1.3155 1.4552
H 0.9891 -0.3291 1.7186
O -1.0899 -1.5712 0.9520
H -2.0055 -1.8559 0.9005
H 1.0547 2.3144 -1.0720
C -1.0790 -0.2018 1.2875
C 1.0826 1.2436 -1.1780
H 0.9603 -1.9606 -0.8592

Structure: O[C@H](S)Cc1cnoc1

16
C6H6FNOS
H 1.5786 -0.7716 -2.5666
C 0.0166 0.1428 0.2927
C -0.4816 -0.3427 1.6202
H 1.1176 1.6256 -3.0439
O 0.2307 -1.5074 1.9556
H -0.3504 0.4389 2.3714
H -0.2208 -1.9149 2.6990
C -0.1654 1.4678 -0.1042
H -2.2789 -1.4401 0.5582
C 0.8189 1.1771 -2.1069
C 1.0712 -0.1564 -1.8393
C 0.6652 -0.6803 -0.6141
H 0.8530 -1.7105 -0.3514
S -2.2871 -0.6141 1.6120
N 0.2038 1.9940 -1.2378
F -0.7715 2.2918 0.7551

Structure: O[C@H](S)c1cccnc1F

33
C13H12N4OS3
H 2.8644 -1.5224 -2.4244
C -0.3941 4.7068 -0.6696
H 1.5599 5.1032 -1.4606
N -2.1024 -3.0095 3.3349
C -0.7805 2.4545 0.0891
N -2.9488 -2.4720 4.1922
C 0.9028 4.3613 -1.0293
S 2.0646 -2.5599 -0.4180
O 2.3788 0.6600 0.0356
S 0.3670 -0.2548 -1.5308
C 0.5203 2.1075 -0.2729
C -1.2360 3.7508 -0.1078
C -0.4494 -2.0374 0.3258
C 2.5978 -2.5352 -2.1327
C 0.3901 -1.9565 -0.8567
H -0.7477 5.7170 -0.8208
C -0.0947 -2.9011 -1.9637
H -0.9598 -2.4751 -2.4702
S 1.2349 -3.1362 -3.1776
H -2.2434 4.0165 0.1793
H 3.4487 -3.2043 -2.2315
H 2.6385 -0.2655 0.1258
H -0.3623 -3.8554 -1.5167
C 1.3628 3.0626 -0.8331
N -2.7129 -0.9237 2.8042
H 0.4965 0.2523 0.7908
C -1.1398 -2.0577 1.3153
H 2.3726 2.7875 -1.0982
C 0.9852 0.6917 -0.0827
N -3.3298 -1.2403 3.9089
H -3.2820 -2.9611 5.0058
C -1.9683 -2.0113 2.4649
H -1.4330 1.7079 0.5248

Structure: O[C@H](S[C@@]1(C#Cc2nn[nH]n2)CSCS1)c1ccccc1